Calculated forces (eV/Å, ±0.009) and positions (Å), distorted molecules. Atoms in the order of the SMILES, hydrogens last

## CC(=O)Nc1cccc(COC(F)(F)F)c1

Energy above the relaxed shape: 0.277 eV

26
forces, positions
C -0.004 0.006 0.000 -0.033 1.697 -4.381
C 0.003 -0.010 0.011 0.136 0.936 -3.087
O 0.000 0.000 -0.008 0.796 -0.081 -3.012
N 0.000 0.023 -0.029 -0.542 1.487 -2.030
C -0.020 0.032 -0.008 -0.647 1.014 -0.711
C -0.027 0.038 -0.024 -1.457 1.740 0.164
C -0.002 0.007 0.004 -1.598 1.336 1.482
C 0.027 -0.028 -0.013 -0.939 0.205 1.947
C -0.019 0.009 0.009 -0.126 -0.514 1.076
C 0.036 -0.010 0.132 0.572 -1.760 1.529
O -0.582 0.470 0.002 1.043 -1.547 2.873
C -3.293 1.175 2.013 1.663 -2.596 3.424
F 4.709 -1.616 -3.011 2.659 -2.943 2.791
F -0.217 0.240 0.670 2.043 -2.260 4.644
F -0.651 -0.269 0.267 0.874 -3.675 3.513
C 0.026 -0.034 0.011 0.027 -0.115 -0.249
H -0.004 -0.001 0.002 -0.983 1.422 -4.838
H 0.005 0.003 0.004 0.769 1.416 -5.053
H -0.004 -0.005 0.000 -0.024 2.775 -4.227
H 0.008 -0.014 0.010 -1.052 2.330 -2.225
H 0.013 -0.030 0.009 -1.972 2.625 -0.191
H -0.002 0.004 0.001 -2.227 1.908 2.150
H 0.004 -0.005 0.004 -1.040 -0.107 2.975
H 0.000 0.003 -0.040 1.419 -1.982 0.881
H -0.005 0.008 -0.012 -0.109 -2.612 1.531
H -0.004 0.006 -0.003 0.664 -0.666 -0.921

## N#CCC(=O)[C@H](O)[N+](=O)[O-]

Energy above the relaxed shape: 1.976 eV

14
forces, positions
N 7.729 -2.083 -1.802 -2.289 0.674 2.121
C -7.556 1.948 2.565 -1.099 0.362 1.872
C -2.063 4.616 -5.178 0.315 0.012 1.675
C 1.334 -3.186 -0.904 0.372 -0.676 0.308
O -1.282 2.057 -0.100 1.046 -1.717 0.205
C 2.373 3.437 4.952 -0.398 -0.251 -1.048
O -0.802 -2.803 -2.803 -0.381 -1.112 -1.962
N -7.189 1.925 10.045 0.526 0.983 -1.475
O 0.374 -1.107 -1.190 0.440 1.985 -0.697
O 6.893 -0.838 -9.175 1.148 0.809 -2.356
H 1.673 -2.253 2.969 0.740 -0.565 2.360
H -0.424 -1.610 0.703 0.818 1.037 1.474
H -1.662 0.487 -0.194 -1.289 0.207 -0.744
H 0.604 -0.590 0.112 0.308 -1.750 -1.793

## CC[C@H]1CCN([N+](=O)[O-])C1

Energy above the relaxed shape: 0.867 eV

22
forces, positions
C -1.459 -0.296 0.803 -1.537 1.950 1.337
C -1.947 -2.059 -1.520 -0.388 1.019 1.646
C -0.143 1.205 -3.774 0.251 0.463 0.413
C -3.173 -2.920 1.811 1.490 -0.383 0.522
C -0.479 0.193 -0.334 1.605 -1.160 -0.749
N 1.497 -1.097 -0.878 0.178 -1.351 -1.121
N -3.105 0.846 -1.872 -0.030 -1.684 -2.424
O 0.777 -0.281 0.604 0.879 -2.096 -3.112
O 2.173 -0.312 1.682 -1.210 -1.507 -2.907
C -1.400 2.054 0.881 -0.700 -0.422 -0.509
H 0.124 0.306 -0.755 -1.188 2.810 0.804
H 0.930 0.438 0.141 -2.397 1.451 0.820
H 0.253 -0.381 -0.123 -1.982 2.384 2.250
H -0.350 0.033 0.146 -0.668 0.164 2.263
H 2.480 1.901 1.974 0.333 1.505 2.150
H -0.578 -0.923 1.091 0.560 1.333 -0.290
H 0.776 0.604 -0.450 1.209 -1.129 1.327
H 2.424 1.310 0.688 2.313 0.145 0.801
H 0.482 -0.047 -0.635 2.046 -0.516 -1.490
H -0.218 0.267 -0.180 2.144 -2.106 -0.656
H 0.788 -1.044 1.051 -1.259 0.214 -1.280
H 0.151 0.199 -0.349 -1.441 -0.943 0.124